Electron affinities of radicals, calculated (gas phase, 298.15 K, from a machine-learned potential, ±0.6 kcal/mol)

| radical | anion | electron affinity (kcal/mol) |
| --- | --- | --- |
| O=C(OCO)c1cccc([S])c1 | O=C(OCO)c1cccc([S-])c1 | 62.3 |
| O=C(OC[S])c1cccc(Cc2ccccc2)c1 | O=C(OC[S-])c1cccc(Cc2ccccc2)c1 | 58.3 |
| O=C(OC[S])c1cccc(O)c1 | O=C(OC[S-])c1cccc(O)c1 | 59.3 |
| [O]c1cccc(C(=O)OCS)c1 | O=C(OCS)c1cccc([O-])c1 | 62.1 |
| O=C(OC[S])c1cccc([N+](=O)[O-])c1 | O=C(OC[S-])c1cccc([N+](=O)[O-])c1 | 63.7 |
| [O]Cc1cccc(C(=O)OC[N+](=O)[O-])c1 | O=C(OC[N+](=O)[O-])c1cccc(C[O-])c1 | 58.7 |
| O=C(OC[N+](=O)[O-])c1cccc([S])c1 | O=C(OC[N+](=O)[O-])c1cccc([S-])c1 | 65.8 |